Bonds broken and formed (calculated, isolated molecules, 298.15 K, bond dissociation enthalpies in kJ/mol, ±2 kJ/mol):

CCc1csc(Cl)c1Cl + OO -> CO + OCc1csc(Cl)c1Cl
Broken: C-C in CCc1csc(Cl)c1Cl 327.5, O-O in OO 209.5
Formed: C-O in CO 384.1, C-O in OCc1csc(Cl)c1Cl 340.9
ΔH = 537.0 - 725.0 = -188.0 kJ/mol

CCc1n[nH]cc1C=O + OO -> O + CCc1n[nH]cc1C(=O)O
Broken: H-C in CCc1n[nH]cc1C=O 375.7, O-O in OO 209.5
Formed: H-O in O 496.4, C-O in CCc1n[nH]cc1C(=O)O 456.6
ΔH = 585.2 - 953.0 = -367.8 kJ/mol